A relaxed molecule: calculated positions (Å); atoms in the order of the SMILES, hydrogens last

CC(=O)O/N=C\C=C/CN

Bonds of each atom but hydrogen, with their lengths:
C1: C2 1.49, H11 1.09, H12 1.09, H13 1.08
C2: C1 1.49, O3 1.20, O4 1.37
O3: C2 1.20
O4: C2 1.37, N5 1.41
N5: O4 1.41, C6 1.29
C6: N5 1.29, C7 1.45, H14 1.08
C7: C6 1.45, C8 1.35, H15 1.08
C8: C7 1.35, C9 1.49, H16 1.08
C9: C8 1.49, N10 1.46, H17 1.09, H18 1.08
N10: C9 1.46, H19 1.01, H20 1.01

atom x y z
C1 -0.63 3.30 2.24
C2 0.39 2.25 2.54
O3 1.11 2.24 3.50
O4 0.53 1.22 1.65
N5 -0.33 1.31 0.54
C6 -0.17 0.30 -0.24
C7 0.74 -0.82 -0.06
C8 0.87 -1.83 -0.94
C9 0.16 -2.01 -2.24
N10 -0.43 -3.35 -2.27
H11 -1.62 2.85 2.15
H12 -0.41 3.78 1.29
H13 -0.61 4.02 3.05
H14 -0.82 0.34 -1.10
H15 1.33 -0.83 0.84
H16 1.56 -2.63 -0.70
H17 -0.56 -1.21 -2.42
H18 0.89 -1.96 -3.04
H19 -0.83 -3.55 -3.18
H20 -1.18 -3.42 -1.60